Calculated conformers (isolated molecules, atoms numbered as in the SMILES, hydrogens last, machine-learned potential, ±0.4 kJ/mol)

**CC(=O)CCN(C=O)C[Si](C)(C)C**

conformer,shape,ΔE (kJ/mol)
1,C1-C2-C4-C5 166°; C2-C4-C5-N6 -69°; C4-C5-N6-C7 -73°; C5-N6-C7-O8 1°; C5-N6-C9-Si10 79°,0.0
2,C1-C2-C4-C5 167°; C2-C4-C5-N6 -73°; C4-C5-N6-C7 111°; C5-N6-C7-O8 177°; C5-N6-C9-Si10 130°,0.6
3,C1-C2-C4-C5 -159°; C2-C4-C5-N6 73°; C4-C5-N6-C7 -101°; C5-N6-C7-O8 177°; C5-N6-C9-Si10 96°,3.5
4,C1-C2-C4-C5 177°; C2-C4-C5-N6 178°; C4-C5-N6-C7 96°; C5-N6-C7-O8 -175°; C5-N6-C9-Si10 -95°,5.5

**Nc1cnc2nccc(/N=C/n3cnnn3)c2n1**

conformer,shape,ΔE (kJ/mol)
1,H19-N1-C2-C3 22°; C8-C9-N10-C11 137°; N10-C11-N12-C13 -3°,0.0
2,H19-N1-C2-C3 164°; C8-C9-N10-C11 136°; N10-C11-N12-C13 178°,19.8

**O=C(O)[C@@H]([SiH3])Nc1cccs1**

conformer,shape,ΔE (kJ/mol)
1,O1-C2-O3-H12 0°; O1-C2-C4-Si5 -120°; C2-C4-N6-C7 148°; C4-N6-C7-C8 14°,0.0
2,O1-C2-O3-H12 178°; O1-C2-C4-Si5 73°; C2-C4-N6-C7 84°; C4-N6-C7-C8 -17°,4.3
3,O1-C2-O3-H12 2°; O1-C2-C4-Si5 80°; C2-C4-N6-C7 64°; C4-N6-C7-C8 -161°,5.5
4,O1-C2-O3-H12 1°; O1-C2-C4-Si5 -106°; C2-C4-N6-C7 177°; C4-N6-C7-C8 -22°,6.6
5,O1-C2-O3-H12 -180°; O1-C2-C4-Si5 36°; C2-C4-N6-C7 -91°; C4-N6-C7-C8 45°,8.6

**CN(C)c1ccccc1Oc1ccc2cnncc2c1**

conformer,shape,ΔE (kJ/mol)
1,C1-N2-C4-C5 120°; C8-C9-O10-C11 108°; C9-O10-C11-C12 171°,0.0
2,C1-N2-C4-C5 119°; C8-C9-O10-C11 117°; C9-O10-C11-C12 -19°,2.0